Bonds broken and formed (calculated, gas phase, 298.15 K, bond dissociation enthalpies in kcal/mol, ±0.5 kcal/mol):

O=[N+]([O-])c1noc(Cl)n1 + Cl (hydrogen chloride) → Clc1noc(Cl)n1 + O=[NH+][O-]; broken C-N in O=[N+]([O-])c1noc(Cl)n1 65.7, Cl-H in Cl (hydrogen chloride) 103.0; formed C-Cl in Clc1noc(Cl)n1 99.0, N-H in O=[NH+][O-] 70.4; ΔH 168.7 - 169.4 = -0.7 kcal/mol

OB(O)C(O)Cc1cn[nH]n1 + O (water) → OCC(O)B(O)O + c1cn[nH]n1; broken C-C in OB(O)C(O)Cc1cn[nH]n1 112.7, O-H in O (water) 118.6; formed C-O in OCC(O)B(O)O 95.3, C-H in c1cn[nH]n1 120.0; ΔH 231.3 - 215.3 = 16.0 kcal/mol